## Reaction enthalpies from bond strengths, computed (gas phase, 298.15 K, bond dissociation enthalpies in kJ/mol, machine-learned potential, ±2 kJ/mol)

O=[N+]([O-])c1ccc(CO[SiH3])cc1 + ammonia, N → Nc1ccc([N+](=O)[O-])cc1 + CO[SiH3]
Broken: C-C in O=[N+]([O-])c1ccc(CO[SiH3])cc1 420.6, N-H in ammonia, N 448.6
Formed: C-N in Nc1ccc([N+](=O)[O-])cc1 446.4, C-H in CO[SiH3] 405.1
ΔH = 869.2 - 851.5 = 17.7 kJ/mol

OCO[SiH3] + methane, C → CCO[SiH3] + water, O
Broken: C-O in OCO[SiH3] 411.8, C-H in methane, C 438.0
Formed: C-C in CCO[SiH3] 368.7, O-H in water, O 496.4
ΔH = 849.8 - 865.1 = -15.3 kJ/mol